**Calculated reaction energies (isolated molecules, 298.15 K, ±3 kJ/mol)**

| reaction | type | ΔH (kJ/mol) |
| --- | --- | --- |
| Nc1nc(CCl)co1 + hydrogen chloride (Cl) -> Cc1coc(N)n1 + chlorine (ClCl) | reverse of the chlorination of a saturated carbon | 108 |
| Cc1nc(N)oc1[N+](=O)[O-] + water (O) -> Cc1coc(N)n1 + nitric acid (O[N+](=O)[O-]) | reverse of the nitration of the aromatic ring with nitric acid | 110 |
| CC(=N)OCF + 2-methylfuran (Cc1ccco1) -> N=C(Cc1ccco1)OCF + methane (C) | reverse of the exchange of groups with methane | -7 |
| N=C(OCF)C(Cl)c1ccco1 + hydrogen chloride (Cl) -> N=C(Cc1ccco1)OCF + chlorine (ClCl) | reverse of the chlorination of a saturated carbon | 104 |
| CN(CCl)C1CC(C(N)=O)C(=O)O1 + hydrogen chloride (Cl) -> CN(C)C1CC(C(N)=O)C(=O)O1 + chlorine (ClCl) | reverse of the chlorination of a saturated carbon | 127 |
| CC1CC(N(C)C)OC1=O + formamide (NC=O) -> CN(C)C1CC(C(N)=O)C(=O)O1 + methane (C) | reverse of the exchange of groups with methane | -43 |
| NC(=O)c1oc(C(=O)OO)cc1[N+](=O)[O-] + water (O) -> NC(=O)c1ccc(C(=O)OO)o1 + nitric acid (O[N+](=O)[O-]) | reverse of the nitration of the aromatic ring with nitric acid | 81 |
| NC(=O)c1ccc(C(=O)O)o1 + dimethyl sulfoxide (CS(C)=O) -> NC(=O)c1ccc(C(=O)OO)o1 + dimethyl sulfide (CSC) | reverse of the oxidation of dimethyl sulfide by the hydroperoxide | 207 |
| CS(=O)(=O)C1CCN(Cl)C(Cl)C1 + hydrogen chloride (Cl) -> CS(=O)(=O)C1CCN(Cl)CC1 + chlorine (ClCl) | reverse of the chlorination of a saturated carbon | 119 |
| O=S(=O)(CCl)C1CCN(Cl)CC1 + hydrogen chloride (Cl) -> CS(=O)(=O)C1CCN(Cl)CC1 + chlorine (ClCl) | reverse of the chlorination of a saturated carbon | 97 |
| N#CC(O)c1ccnc(N)n1 -> Nc1nccc(C=O)n1 + hydrogen cyanide (C#N) | reverse of the addition of hydrogen cyanide to the carbonyl group | 55 |
| Nc1nc(Cl)cc(C=O)n1 + hydrogen chloride (Cl) -> Nc1nccc(C=O)n1 + chlorine (ClCl) | reverse of the chlorination of the aromatic ring | 128 |
| methanol (CO) + N#Cc1ccc(C(=O)O)s1 -> COC(=O)c1ccc(C#N)s1 + water (O) | reverse of the hydrolysis of the C(=O)-O bond | -23 |
| methyl formate (COC=O) + Cc1ccc(C#N)s1 -> COC(=O)c1ccc(C#N)s1 + methane (C) | reverse of the exchange of groups with methane | -33 |
| [N-]=[N+]=NC(=O)Cc1cc([N+](=O)[O-])co1 + water (O) -> [N-]=[N+]=NC(=O)Cc1ccco1 + nitric acid (O[N+](=O)[O-]) | reverse of the nitration of the aromatic ring with nitric acid | 114 |
| NC(=O)Cc1ccco1 + nitrogen (N#N) -> [N-]=[N+]=NC(=O)Cc1ccco1 + hydrogen ([H][H]) | reverse of the reduction of the azide with hydrogen | 356 |
| CC(C)(C)c1nc(Cl)co1 + hydrogen chloride (Cl) -> CC(C)(C)c1ncco1 + chlorine (ClCl) | reverse of the chlorination of the aromatic ring | 112 |
| CC(C)(C)c1nc([N+](=O)[O-])co1 + water (O) -> CC(C)(C)c1ncco1 + nitric acid (O[N+](=O)[O-]) | reverse of the nitration of the aromatic ring with nitric acid | 107 |
| O=[N+]([O-])c1nc2c(s1)CCNC2 + water (O) -> c1nc2c(s1)CCNC2 + nitric acid (O[N+](=O)[O-]) | reverse of the nitration of the aromatic ring with nitric acid | 104 |
| ClC1NCCc2scnc21 + hydrogen chloride (Cl) -> c1nc2c(s1)CCNC2 + chlorine (ClCl) | reverse of the chlorination of a saturated carbon | 146 |